Computed effects of one substituent (gas phase, 298.15 K, ±0.4 kcal/mol)

Bond dissociation enthalpy

substituent: molecule, product, bond dissociation enthalpy (kcal/mol)
tert-butyl: C=CCc1cccc(C(C)(C)C)c1, C=CCc1cc[c]c(C(C)(C)C)c1 + [H], 111.5
dimethylphosphino: C=CCc1cccc(P(C)C)c1, C=CCc1cc[c]c(P(C)C)c1 + [H], 111.7
vinyl: C=CCc1cccc(C=C)c1, C=CCc1cc[c]c(C=C)c1 + [H], 112.4
methyl: C=CCc1cccc(C)c1, C=CCc1cc[c]c(C)c1 + [H], 112.7
chloromethyl: C=CCc1cccc(CCl)c1, C=CCc1cc[c]c(CCl)c1 + [H], 113.3
trifluoromethyl: C=CCc1cccc(C(F)(F)F)c1, C=CCc1cc[c]c(C(F)(F)F)c1 + [H], 114.3
phosphonooxy: C=CCc1cccc(OP(=O)(O)O)c1, C=CCc1cc[c]c(OP(=O)(O)O)c1 + [H], 115.1

vinyl: C=CCC(=O)CN, [CH2]C=C + NC[C]=O, 68.4
ethynyl: C#CCC(=O)CN, C#C[CH2] + NC[C]=O, 71.0
propynyl: CC#CCC(=O)CN, [CH2]C#CC + NC[C]=O, 71.1
phenyl: NCC(=O)Cc1ccccc1, NC[C]=O + [CH2]c1ccccc1, 71.3
cyano: N#CCC(=O)CN, [CH2]C#N + NC[C]=O, 74.1
dimethylamino: CN(C)CC(=O)CN, [CH2]N(C)C + NC[C]=O, 74.3
formyl: NCC(=O)CC=O, NC[C]=O + [CH2]C=O, 74.9
methylthio: CSCC(=O)CN, [CH2]SC + NC[C]=O, 76.2
amino: NCC(=O)CN, [CH2]N + NC[C]=O, 76.5
mercapto: NCC(=O)CS, NC[C]=O + [CH2]S, 76.6
acetyl: CC(=O)CC(=O)CN, [CH2]C(C)=O + NC[C]=O, 77.3
carboxy: NCC(=O)CC(=O)O, NC[C]=O + [CH2]C(=O)O, 77.9
acetamido: CC(=O)NCC(=O)CN, [CH2]NC(C)=O + NC[C]=O, 78.1
methoxycarbonyl: COC(=O)CC(=O)CN, [CH2]C(=O)OC + NC[C]=O, 78.1
methoxy: COCC(=O)CN, [CH2]OC + NC[C]=O, 78.6
chloro: NCC(=O)CCl, NC[C]=O + [CH2]Cl, 78.7
nitro: NCC(=O)C[N+](=O)[O-], NC[C]=O + [CH2][N+](=O)[O-], 79.5
cyclopropyl: NCC(=O)CC1CC1, NC[C]=O + [CH2]C1CC1, 80.1
bromo: NCC(=O)CBr, NC[C]=O + [CH2]Br, 80.5
carbamoyl: NCC(=O)CC(N)=O, NC[C]=O + [CH2]C(N)=O, 81.1
acetoxy: CC(=O)OCC(=O)CN, [CH2]OC(C)=O + NC[C]=O, 81.3
hydroxy: NCC(=O)CO, NC[C]=O + [CH2]O, 81.6
fluoro: NCC(=O)CF, NC[C]=O + [CH2]F, 82.7
trifluoromethyl: NCC(=O)CC(F)(F)F, NC[C]=O + [CH2]C(F)(F)F, 82.8
tert-butyl: CC(C)(C)CC(=O)CN, [CH2]C(C)(C)C + NC[C]=O, 83.2
methyl: CCC(=O)CN, [CH2]C + NC[C]=O, 83.3
ethyl: CCCC(=O)CN, [CH2]CC + NC[C]=O, 83.6
isopropyl: CC(C)CC(=O)CN, [CH2]C(C)C + NC[C]=O, 83.9
H: CC(=O)CN, [CH3] + NC[C]=O, 84.2
benzyl: NCC(=O)CCc1ccccc1, NC[C]=O + [CH2]Cc1ccccc1, 84.8
aminomethyl: NCCC(=O)CN, [CH2]CN + NC[C]=O, 85.2
hydroxymethyl: NCC(=O)CCO, NC[C]=O + [CH2]CO, 85.9
methylsulfonyl: CS(=O)(=O)CC(=O)CN, [CH2]S(C)(=O)=O + NC[C]=O, 86.0

Proton affinity

substituent: molecule, product, proton affinity (kcal/mol)
methylsulfonyl: C=CCNC(=O)NS(C)(=O)=O, C=CCNC(=[OH+])NS(C)(=O)=O, 211.4
fluoromethyl: C=CCNC(=O)NCF, C=CCNC(=[OH+])NCF, 215.5
H: C=CCNC(N)=O, C=CCNC(N)=[OH+], 217.5
silyl: C=CCNC(=O)N[SiH3], C=CCNC(=[OH+])N[SiH3], 217.6
4-fluorophenyl: C=CCNC(=O)Nc1ccc(F)cc1, C=CCNC(=[OH+])Nc1ccc(F)cc1, 220.4
oxiranyl: C=CCNC(=O)NC1CO1, C=CCNC(=[OH+])NC1CO1, 220.8
ethyl: C=CCNC(=O)NCC, C=CCNC(=[OH+])NCC, 223.2
benzyl: C=CCNC(=O)NCc1ccccc1, C=CCNC(=[OH+])NCc1ccccc1, 225.0